Calculated enthalpies of homolysis (isolated molecules, 298.15 K, some bonds left out, ±0.02 eV):

ClC1CCCC1Br

bond	radicals formed	enthalpy of homolysis (eV)
C-Cl	[Cl] (chlorine atom) + BrC1[CH]CCC1	3.447
C-Br	ClC1[CH]CCC1 + [Br] (bromine atom)	2.928
C-H	Cl[C]1CCCC1Br + [H] (hydrogen atom)	4.009
C-H	ClC1[CH]CCC1Br + [H] (hydrogen atom)	4.161
C-H	ClC1C[CH]CC1Br + [H] (hydrogen atom)	4.220
C-H	ClC1CC[CH]C1Br + [H] (hydrogen atom)	4.079
C-H	ClC1CCC[C]1Br + [H] (hydrogen atom)	4.132

O=C(O)C(=O)CO

bond	radicals formed	enthalpy of homolysis (eV)
C-O	O=[C]C(=O)CO + [OH] (hydroxyl radical)	4.682
C-C	O=[C]O + O=[C]CO	3.530
C-C	O=[C]C(=O)O + [CH2]O	3.650
C-O	[CH2]C(=O)C(=O)O + [OH] (hydroxyl radical)	3.734
C-H	O=C(O)C(=O)[CH]O + [H] (hydrogen atom)	3.264
O-H	[O]CC(=O)C(=O)O + [H] (hydrogen atom)	4.750

COOC1CC(S)CO1

bond	radicals formed	enthalpy of homolysis (eV)
C-O	[CH3] (methyl radical) + [O]OC1CC(S)CO1	3.013
O-O	C[O] (methoxy radical) + [O]C1CC(S)CO1	1.683
C-O	CO[O] + SC1C[CH]OC1	3.139
C-S	COOC1C[CH]CO1 + [SH] (sulfanyl radical)	3.156
C-H	COOC1[CH]C(S)CO1 + [H] (hydrogen atom)	4.260
C-H	COOC1C[C](S)CO1 + [H] (hydrogen atom)	4.053
S-H	COOC1CC([S])CO1 + [H] (hydrogen atom)	3.810
C-H	COOC1CC(S)[CH]O1 + [H] (hydrogen atom)	4.114

FC1=CCCC1

bond	radicals formed	enthalpy of homolysis (eV)
C-F	[F] (fluorine atom) + [C]1=CCCC1	5.546
C-H	FC1=[C]CCC1 + [H] (hydrogen atom)	5.054
C-H	FC1=C[CH]CC1 + [H] (hydrogen atom)	3.719
C-H	FC1=CC[CH]C1 + [H] (hydrogen atom)	4.204
C-H	FC1=CCC[CH]1 + [H] (hydrogen atom)	3.692

N#CC1CCC(O)CC1

bond	radicals formed	enthalpy of homolysis (eV)
C-C	[C]#N + OC1CC[CH]CC1	5.237
C-O	N#CC1CC[CH]CC1 + [OH] (hydroxyl radical)	4.167
C-H	N#C[C]1CCC(O)CC1 + [H] (hydrogen atom)	3.942
C-H	N#CC1[CH]CC(O)CC1 + [H] (hydrogen atom)	4.369
C-H	N#CC1C[CH]C(O)CC1 + [H] (hydrogen atom)	4.355
C-H	N#CC1CC[C](O)CC1 + [H] (hydrogen atom)	4.103
O-H	N#CC1CCC([O])CC1 + [H] (hydrogen atom)	4.635

CC(C)C(C)(C)C

bond	radicals formed	enthalpy of homolysis (eV)
C-C	[CH3] (methyl radical) + C[CH]C(C)(C)C	3.756
C-C	C[CH]C (isopropyl radical) + C[C](C)C (tert-butyl radical)	3.565
C-C	C[C](C)C(C)C + [CH3] (methyl radical)	3.719
C-H	[CH2]C(C)C(C)(C)C + [H] (hydrogen atom)	4.375
C-H	C[C](C)C(C)(C)C + [H] (hydrogen atom)	4.196
C-H	[CH2]C(C)(C)C(C)C + [H] (hydrogen atom)	4.404

CP(C)c1ncn[nH]1

bond	radicals formed	enthalpy of homolysis (eV)
C-P	[CH3] (methyl radical) + C[P]c1ncn[nH]1	3.109
C-P	C[P]C + [c]1ncn[nH]1	4.069
C-H	[CH2]P(C)c1ncn[nH]1 + [H] (hydrogen atom)	4.322
C-H	CP(C)c1n[c]n[nH]1 + [H] (hydrogen atom)	5.126
N-H	CP(C)C1=NC=N[N]1 + [H] (hydrogen atom)	4.452

C=CC(C=C)OC(C)=N

bond	radicals formed	enthalpy of homolysis (eV)
C-C	[CH]=C (vinyl radical) + C=C[CH]OC(C)=N	3.616
C-O	C=C[CH]C=C + CC(=N)[O]	2.377
C-O	C=CC([O])C=C + C[C]=N	4.270
C-C	C=CC(C=C)O[C]=N + [CH3] (methyl radical)	4.101
C-H	[CH]=CC(C=C)OC(C)=N + [H] (hydrogen atom)	4.832
C-H	C=[C]C(C=C)OC(C)=N + [H] (hydrogen atom)	4.753
C-H	C=C[C](C=C)OC(C)=N + [H] (hydrogen atom)	3.375
C-H	[CH2]C(=N)OC(C=C)C=C + [H] (hydrogen atom)	4.174
N-H	C=CC(C=C)OC(C)=[N] + [H] (hydrogen atom)	4.244